Reaction thermochemistry (calculated, gas phase, 298.15 K, ±0.4 to 1 kcal/mol):

reaction: type; ΔH (kcal/mol); Gibbs energy of reaction (kcal/mol); log10 K
O=CC=Cc1cccc(-c2ccccc2)c1 + methylamine (CN) → CN=CC=Cc1cccc(-c2ccccc2)c1 + water (O): imine formation with methylamine; -5.5; -4.0; 3.0
O=CC=Cc1cccc(-c2ccccc2)c1 + nitric acid (O[N+](=O)[O-]) → O=CC=Cc1cccc(-c2ccc([N+](=O)[O-])cc2)c1 + water (O): nitration of the aromatic ring with nitric acid; -30.2; -28.5; 20.9
COC(=O)CC(C)CC(N)=O + methane (C) → CC(C)CC(N)=O + methyl acetate (COC(C)=O): exchange of groups with methane; 4.7; 0.4; -0.3
COC(=O)CC(C)CC(N)=O + chlorine (ClCl) → COC(=O)CC(CCl)CC(N)=O + hydrogen chloride (Cl): chlorination of a saturated carbon; -27.8; -27.8; 20.4
N#CCCO → acrylonitrile (C=CC#N) + water (O): loss of water; 9.6; -1.3; 1.0
N#CCCO + methane (C) → hydrogen cyanide (C#N) + 1-propanol (CCCO): exchange of groups with methane; 10.2; 9.7; -7.1
Sc1cc(Cl)ccc1Cl + nitric acid (O[N+](=O)[O-]) → O=[N+]([O-])c1cc(Cl)cc(S)c1Cl + water (O): nitration of the aromatic ring with nitric acid; -21.3; -20.0; 14.7
CC(=O)OC1C=CNC=C1 + water (O) → acetic acid (CC(=O)O) + OC1C=CNC=C1: hydrolysis of the C(=O)-O bond; 3.4; 2.0; -1.5
CC(=O)OC1C=CNC=C1 + hydrogen bromide (Br) → CC(=O)OC1C=CNCC1Br: addition of hydrogen bromide to the C=C bond; -7.8; 3.4; -2.5
C=CC=CC(=C)C1CO1 + methane (C) → propene (C=CC) + C=CC(=C)C1CO1: exchange of groups with methane; 9.2; 7.2; -5.3
C=CC=CC(=C)C1CO1 + hydrogen ([H][H]) → C=CC=CC(C)C1CO1: hydrogenation of the C=C bond; -25.2; -16.9; 12.4